## Geometry (computed, isolated molecules, Å, at the energy minimum)

### Fc1cc(Cl)no1, C3HClFNO

Rotational constants (GHz): 7.897, 1.303, 1.118

8
Fc1cc(Cl)no1 C3HClFNO
Cl 2.03 -1.28 -1.21
C 0.83 -0.57 -0.24
C -0.20 0.30 -0.68
C -0.84 0.54 0.48
O -0.30 -0.09 1.51
N 0.80 -0.82 1.04
F -1.89 1.26 0.76
H -0.41 0.67 -1.67

### CC[C@H]1CCC[C@H](c2ccccc2)N1, C13H19N

Rotational constants (GHz): 1.308, 0.400, 0.360

33
CC[C@H]1CCC[C@H](c2ccccc2)N1 C13H19N
H 3.89 0.61 -3.84
C 0.78 0.06 -2.59
H 1.04 -1.99 0.64
H -0.24 -0.03 -2.92
H -2.98 0.70 2.31
C 1.79 0.30 -3.53
H -1.72 2.34 0.05
H 0.05 -1.25 2.96
H -1.96 2.93 1.69
H -0.92 -3.09 1.66
H -2.00 -2.00 0.83
H -2.67 0.12 0.69
H -1.70 -1.22 3.15
C 0.05 -1.81 0.23
C -1.01 -2.08 1.28
H -3.34 2.53 0.68
C -0.89 -1.08 2.43
C -2.33 2.23 0.94
H 2.65 0.01 0.22
C 3.11 0.43 -3.12
C -0.90 0.36 1.93
H -0.96 -0.19 -0.74
C 1.09 -0.05 -1.24
H 4.44 0.42 -1.44
N 0.16 0.51 0.94
C 2.42 0.08 -0.83
C 0.00 -0.35 -0.24
C -2.30 0.80 1.46
C 3.42 0.32 -1.77
H 1.53 0.38 -4.58
H 0.23 1.47 0.64
H -0.63 1.02 2.76
H -0.08 -2.46 -0.64

### C#Cc1cc(S(=O)(=O)c2ccc(S)nc2NCF)nnc1C(F)F, C13H9F3N4O2S2

Rotational constants (GHz): 0.329, 0.106, 0.105

33
C#Cc1cc(S(=O)(=O)c2ccc(S)nc2NCF)nnc1C(F)F C13H9F3N4O2S2
H 3.72 -0.83 -1.95
C 0.85 -3.13 -2.16
N -0.01 2.51 0.16
C -0.51 -2.70 -0.27
C 0.50 -1.86 0.21
F 4.78 -1.88 -0.63
F -1.88 5.12 0.97
C -3.48 2.62 1.49
N 0.40 1.31 0.55
N 1.83 -2.35 -1.72
O -0.86 -1.70 2.41
H -5.58 3.32 1.99
C -4.60 2.99 1.76
O 1.47 -0.80 2.38
H 4.43 0.09 -0.58
C -1.74 0.90 1.58
C -1.55 4.30 -0.06
C -2.17 2.15 1.18
H -2.37 0.22 2.14
H 2.68 -0.57 0.79
S 0.22 -1.04 1.72
C 1.69 -1.72 -0.55
S 1.08 -3.93 -3.70
H -1.10 -4.02 -1.86
C -0.44 0.55 1.23
C -0.35 -3.35 -1.47
H -1.40 -2.83 0.33
F -2.62 4.25 -0.90
H -0.70 4.71 -0.59
N 2.72 -0.94 -0.15
C -1.24 2.92 0.45
C 3.92 -0.82 -0.88
H 2.32 -3.46 -3.87

### CN[C@]1([Si](C)(C)C)CSCC[C@@]1(C)CO, C11H25NOSSi

Rotational constants (GHz): 0.531, 0.511, 0.413

40
CN[C@]1([Si](C)(C)C)CSCC[C@@]1(C)CO C11H25NOSSi
H -0.94 -2.49 -1.47
H 0.76 -1.48 1.65
H 1.68 1.95 2.81
H 2.52 -1.87 -0.75
H 2.42 1.65 1.24
N -1.79 -0.25 -0.25
H 0.74 -2.93 -1.74
H 2.40 -0.45 0.27
C 2.37 -0.03 -1.82
H -2.67 0.72 -1.96
H -3.62 -0.55 -1.18
H -0.70 1.92 -1.48
H -1.00 -0.61 2.80
C 0.51 -1.21 -0.48
H -0.62 3.44 1.87
C -2.61 -0.25 -1.46
H -2.17 0.67 2.50
H -0.36 0.53 -2.49
H 2.08 -0.49 -2.77
C 1.72 1.25 1.97
H 0.05 -1.56 -2.60
H -1.52 -1.85 0.72
H -0.82 0.96 3.58
O -0.91 -2.54 1.06
S 1.61 1.60 -1.71
C 2.01 -0.91 -0.64
H 2.09 0.30 2.35
Si -0.02 1.14 1.28
H 0.07 3.42 0.25
H -2.25 0.37 0.41
C 0.05 -2.09 -1.65
H -1.61 2.92 0.52
H -2.23 -0.98 -2.18
C -0.60 2.89 0.93
C -1.11 0.47 2.65
H 1.04 -2.93 0.70
C -0.33 0.11 -0.35
H 3.45 0.14 -1.85
C 0.39 -2.06 0.80
C -0.09 1.03 -1.56

### O=C1OC[C@H](c2ccc(F)cc2)[C@H]1F, C10H8F2O2

Rotational constants (GHz): 1.957, 0.325, 0.312

22
O=C1OC[C@H](c2ccc(F)cc2)[C@H]1F C10H8F2O2
H -0.90 0.12 -1.77
C 2.22 -1.88 -0.36
H -2.67 -0.80 -0.44
O -3.01 1.22 -0.39
H -0.40 2.21 0.36
C -0.77 1.87 -0.61
C -0.82 0.36 -0.71
C 1.71 -0.95 1.81
H 2.85 -2.51 -0.97
O -2.68 3.33 -1.10
C 1.14 -1.19 -0.90
H 0.92 -1.28 -1.96
F 3.52 -2.41 1.51
C 0.63 -0.27 1.26
C 0.33 -0.38 -0.10
F -0.01 2.45 -1.59
H -2.10 0.03 1.03
C 2.48 -1.75 0.99
C -2.18 0.09 -0.06
C -2.24 2.28 -0.75
H 0.02 0.35 1.90
H 1.95 -0.87 2.86